Computed conformers (isolated molecules, atoms numbered as in the SMILES, hydrogens last, machine-learned potential, ±0.004 eV)

CCOC[C@H](C)[C@H]1CC[C@@H](/C=N\[C@H]2CSc3cccc(C)c32)O1

{"conformer": "1", "shape": "C1-C2-O3-C4 -179°; C2-O3-C4-C5 176°; O3-C4-C5-C6 61°; C4-C5-C7-C8 -175°; C9-C10-C11-N12 -101°", "delta_e_ev": 0.000}
{"conformer": "2", "shape": "C1-C2-O3-C4 75°; C2-O3-C4-C5 177°; O3-C4-C5-C6 -175°; C4-C5-C7-C8 -69°; C9-C10-C11-N12 -78°", "delta_e_ev": 0.067}
{"conformer": "3", "shape": "C1-C2-O3-C4 177°; C2-O3-C4-C5 -179°; O3-C4-C5-C6 -64°; C4-C5-C7-C8 -173°; C9-C10-C11-N12 81°", "delta_e_ev": 0.076}
{"conformer": "4", "shape": "C1-C2-O3-C4 74°; C2-O3-C4-C5 177°; O3-C4-C5-C6 -179°; C4-C5-C7-C8 59°; C9-C10-C11-N12 -103°", "delta_e_ev": 0.105}
{"conformer": "5", "shape": "C1-C2-O3-C4 -76°; C2-O3-C4-C5 -176°; O3-C4-C5-C6 -62°; C4-C5-C7-C8 -177°; C9-C10-C11-N12 -107°", "delta_e_ev": 0.117}

C#Cc1c(Cl)cc(C(C)=O)c(C=O)c1C

{"conformer": "1", "shape": "C6-C7-C8-C9 -18°; C7-C11-C12-O13 137°", "delta_e_ev": 0.000}
{"conformer": "2", "shape": "C6-C7-C8-C9 -104°; C7-C11-C12-O13 2°", "delta_e_ev": 0.040}